# Vibrations (calculated, isolated molecules, harmonic)

## C#C[C@@H](C)Oc1ccnnc1, C8H8N2O

Frequencies (harmonic, cm-1): 52, 75, 133, 179, 210, 228, 267, 327, 378, 397, 523, 528, 593, 633, 656, 671, 686, 757, 819, 846, 862, 932, 965, 979, 1008, 1060, 1073, 1126, 1129, 1167, 1206, 1298, 1328, 1363, 1370, 1411, 1419, 1478, 1494, 1504, 1610, 1624, 2176, 3034, 3061, 3150, 3153, 3190, 3197, 3228, 3459
Zero-point energy: 91.5 kcal/mol
Entropy at 298.15 K (vibrations below 60 cm^-1 counted as 60): 411.8 J/(mol K)
Rotational constants (GHz): 2.408, 0.703, 0.596

## C#C[C@@H](C)c1c(NCC=C)ccc(CO)c1[C@@H](C)c1nnn(C)n1, C18H23N5O

Frequencies (harmonic, cm-1): 25, 28, 40, 48, 58, 63, 79, 87, 94, 97, 130, 141, 163, 171, 180, 195, 200, 213, 215, 221, 240, 250, 270, 309, 317, 328, 351, 375, 383, 423, 431, 466, 483, 508, 525, 540, 578, 598, 614, 644, 647, 649, 668, 688, 702, 734, 753, 763, 795, 819, 826, 836, 905, 923, 939, 949, 961, 982, 1012, 1019, 1030, 1038, 1051, 1052, 1061, 1076, 1094, 1098, 1129, 1137, 1143, 1158, 1171, 1207, 1222, 1225, 1245, 1273, 1277, 1287, 1310, 1315, 1319, 1333, 1339, 1346, 1361, 1371, 1380, 1406, 1420, 1428, 1433, 1436, 1455, 1459, 1460, 1492, 1493, 1497, 1497, 1506, 1510, 1512, 1519, 1527, 1540, 1565, 1632, 1647, 1692, 2160, 3025, 3044, 3046, 3053, 3061, 3077, 3086, 3100, 3123, 3129, 3132, 3137, 3144, 3150, 3150, 3162, 3175, 3190, 3226, 3234, 3458, 3573, 3808
Zero-point energy: 244.8 kcal/mol
Entropy at 298.15 K (vibrations below 60 cm^-1 counted as 60): 700.8 J/(mol K)
Rotational constants (GHz): 0.368, 0.174, 0.146

## C#C[C@@H](C)c1c(NCC=C)ccc(CO)c1[C@H](C)c1nnn(C)n1, C18H23N5O

Frequencies (harmonic, cm-1): 16, 33, 40, 59, 61, 73, 89, 93, 109, 130, 134, 142, 163, 189, 202, 207, 217, 229, 231, 242, 271, 292, 308, 332, 340, 368, 386, 394, 413, 434, 447, 477, 487, 519, 527, 555, 572, 581, 642, 645, 645, 652, 678, 694, 712, 743, 760, 776, 782, 807, 823, 831, 887, 910, 943, 953, 967, 1008, 1013, 1023, 1030, 1044, 1049, 1056, 1062, 1067, 1084, 1094, 1114, 1123, 1137, 1158, 1175, 1219, 1228, 1230, 1253, 1278, 1283, 1294, 1304, 1318, 1318, 1326, 1334, 1346, 1358, 1391, 1405, 1410, 1411, 1430, 1434, 1442, 1446, 1455, 1457, 1490, 1492, 1494, 1502, 1507, 1514, 1515, 1522, 1537, 1556, 1558, 1628, 1646, 1698, 2160, 2980, 3038, 3042, 3046, 3062, 3069, 3078, 3084, 3118, 3119, 3124, 3146, 3147, 3158, 3162, 3163, 3177, 3191, 3217, 3246, 3458, 3593, 3724
Zero-point energy: 245.6 kcal/mol
Entropy at 298.15 K (vibrations below 60 cm^-1 counted as 60): 682.6 J/(mol K)
Rotational constants (GHz): 0.337, 0.178, 0.150

## C#C[C@@H](C)c1ccc(Cc2ccc3c(c2)CCC3)cc1C(=O)OC, C22H22O2

Frequencies (harmonic, cm-1): 6, 12, 30, 34, 76, 82, 102, 109, 119, 136, 162, 164, 172, 192, 208, 227, 235, 243, 282, 298, 310, 335, 367, 382, 405, 415, 427, 453, 491, 520, 528, 552, 573, 604, 619, 641, 649, 656, 692, 707, 736, 753, 767, 781, 807, 809, 833, 860, 876, 883, 886, 903, 919, 922, 928, 941, 965, 974, 993, 1014, 1020, 1022, 1065, 1083, 1104, 1114, 1130, 1150, 1161, 1170, 1185, 1193, 1200, 1215, 1220, 1226, 1234, 1244, 1265, 1279, 1295, 1298, 1310, 1315, 1322, 1334, 1345, 1350, 1357, 1365, 1404, 1444, 1465, 1478, 1484, 1487, 1489, 1496, 1497, 1505, 1508, 1509, 1531, 1539, 1617, 1627, 1658, 1663, 1767, 2169, 3026, 3028, 3031, 3046, 3053, 3065, 3072, 3092, 3093, 3103, 3114, 3129, 3146, 3148, 3160, 3166, 3171, 3179, 3184, 3193, 3200, 3462
Zero-point energy: 239.5 kcal/mol
Entropy at 298.15 K (vibrations below 60 cm^-1 counted as 60): 651.6 J/(mol K)
Rotational constants (GHz): 0.435, 0.104, 0.092

## C#C[C@@H](C)c1nnc(OC(F)(F)F)c2c(CCB(O)O)ccnc12, C14H13BF3N3O3

Frequencies (harmonic, cm-1): 16, 18, 20, 30, 34, 51, 83, 90, 111, 125, 144, 162, 164, 177, 215, 232, 239, 274, 282, 321, 348, 381, 402, 417, 450, 452, 464, 470, 501, 508, 521, 527, 550, 578, 597, 622, 627, 633, 642, 655, 688, 707, 717, 724, 764, 798, 808, 839, 844, 860, 880, 911, 931, 971, 999, 1005, 1026, 1034, 1049, 1061, 1089, 1112, 1119, 1163, 1176, 1191, 1220, 1232, 1264, 1270, 1281, 1291, 1319, 1328, 1340, 1355, 1364, 1399, 1408, 1413, 1427, 1443, 1462, 1471, 1497, 1503, 1506, 1510, 1600, 1627, 1634, 2179, 3018, 3046, 3064, 3078, 3086, 3132, 3139, 3140, 3169, 3193, 3466, 3850, 3895
Zero-point energy: 167.6 kcal/mol
Entropy at 298.15 K (vibrations below 60 cm^-1 counted as 60): 654.7 J/(mol K)
Rotational constants (GHz): 0.364, 0.155, 0.121

## C#C[C@@H](C)c1onnc1S, C6H6N2OS

Frequencies (harmonic, cm-1): 24, 96, 128, 178, 187, 213, 226, 248, 323, 396, 467, 490, 534, 596, 658, 667, 685, 715, 763, 874, 971, 989, 1024, 1082, 1111, 1136, 1176, 1326, 1337, 1370, 1415, 1448, 1502, 1507, 1615, 2182, 2688, 3055, 3065, 3140, 3150, 3463
Zero-point energy: 68.9 kcal/mol
Entropy at 298.15 K (vibrations below 60 cm^-1 counted as 60): 416.5 J/(mol K)
Rotational constants (GHz): 1.590, 0.869, 0.716